Calculated tautomeric equilibria (isolated molecules, 298.15 K, from a machine-learned potential, ±0.017 eV):

| tautomer A | tautomer B | ΔH (A to B) (eV) | ΔG (A to B) (eV) |
| --- | --- | --- | --- |
| CC(C=[N+]([O-])O)CS | CC(CS)C[N+](=O)[O-] | -0.531 | -0.504 |
| CN(CCO)C(O)=CF | CN(CCO)C(=O)CF | -1.088 | -1.095 |
| COC(N)(C=CO)OC | COC(N)(CC=O)OC | -0.208 | -0.207 |
| NC=C1CO1 | N=CC1CO1 | -0.618 | -0.601 |
| CCC1=CN=C(O)C1 | CCc1c[nH]c(O)c1 | -0.109 | -0.143 |
| CCC1=CNC(=O)C1 | CCc1c[nH]c(O)c1 | 0.397 | 0.381 |
| CCCN=C(O)CCO | CCCNC(=O)CCO | -0.599 | -0.620 |
| CCCNC(O)=CCO | CCCNC(=O)CCO | -1.005 | -1.019 |